Computed vibrations (isolated molecules, harmonic)

**FC(F)(F)O[C@]12CC[C@@H](Br)C[C@@H]1NCCCN2, C10H16BrF3N2O**

Harmonic vibrations (cm^-1): 29, 51, 88, 88, 111, 140, 157, 195, 233, 254, 266, 318, 322, 352, 366, 374, 423, 451, 485, 498, 522, 532, 545, 565, 593, 636, 637, 687, 720, 727, 745, 785, 819, 857, 892, 896, 956, 970, 972, 998, 1002, 1054, 1071, 1073, 1119, 1134, 1145, 1165, 1171, 1186, 1193, 1212, 1222, 1244, 1260, 1265, 1278, 1309, 1320, 1329, 1337, 1358, 1372, 1384, 1388, 1393, 1401, 1411, 1426, 1473, 1486, 1488, 1494, 1504, 1513, 1517, 1532, 3023, 3033, 3044, 3044, 3047, 3065, 3071, 3077, 3098, 3098, 3107, 3119, 3122, 3123, 3556, 3587
Zero-point energy: 169.7 kcal/mol
Entropy at 298.15 K (vibrations below 60 cm^-1 counted as 60): 524.2 J/(mol K)
Rotational constants (GHz): 0.549, 0.254, 0.204

**CCS(=O)(=O)[C@]1(OC)Cc2nsc(C(=O)NC(F)F)c21, C10H12F2N2O4S2**

Harmonic vibrations (cm^-1): 22, 32, 39, 57, 65, 69, 77, 89, 107, 136, 170, 173, 207, 225, 246, 247, 257, 268, 293, 314, 336, 344, 411, 434, 473, 500, 503, 531, 535, 542, 560, 614, 638, 676, 695, 732, 763, 769, 784, 816, 821, 877, 951, 994, 1029, 1038, 1052, 1070, 1094, 1106, 1115, 1125, 1130, 1166, 1181, 1199, 1214, 1224, 1250, 1276, 1312, 1317, 1363, 1395, 1396, 1415, 1421, 1451, 1453, 1482, 1500, 1502, 1509, 1513, 1516, 1578, 1602, 1746, 3032, 3060, 3064, 3081, 3106, 3114, 3143, 3149, 3164, 3169, 3175, 3440
Zero-point energy: 144.1 kcal/mol
Entropy at 298.15 K (vibrations below 60 cm^-1 counted as 60): 622.6 J/(mol K)
Rotational constants (GHz): 0.332, 0.279, 0.189

**C[C@H]1N[C@@H]1F, C3H6FN**

Harmonic vibrations (cm^-1): 203, 265, 307, 449, 535, 788, 873, 941, 976, 1034, 1091, 1127, 1154, 1221, 1243, 1303, 1364, 1422, 1480, 1499, 1517, 3037, 3112, 3119, 3171, 3176, 3521
Zero-point energy: 57.1 kcal/mol
Entropy at 298.15 K (vibrations below 60 cm^-1 counted as 60): 300.0 J/(mol K)
Rotational constants (GHz): 12.129, 3.525, 3.107